## Enthalpies of isomers (computed, gas phase, 298.15 K)

### C7H18N2Si (±0.5 kcal/mol)

| isomer | ΔH relative to the lowest isomer listed (kcal/mol) |
| --- | --- |
| CC[C@]1(N[Si](C)(C)C)CN1 | 0.0 |
| CN(/C=C/[Si](C)(C)C)CN | 10.5 |
| C/N=C(/CCN)[Si](C)(C)C | 12.9 |
| CN(C)[C@H]1N[C@@H]1[Si](C)(C)C | 29.0 |

### C6H10O3 (±0.19 kcal/mol)

| isomer | ΔH relative to the lowest isomer listed (kcal/mol) |
| --- | --- |
| CC(=O)C/C=C\COO | 0.0 |
| CC(=O)C/C=C/COO | 0.6 |

### C12H13NO2 (±0.7 kcal/mol)

| isomer | ΔH relative to the lowest isomer listed (kcal/mol) |
| --- | --- |
| COC(=O)[C@H]1C=C(c2ccc(N)cc2)C1 | 0.0 |
| COC(=O)C1=C[C@H](c2ccc(N)cc2)C1 | 3.9 |
| CCC1=C[C@H](c2ccc([N+](=O)[O-])cc2)C1 | 67.2 |

### C12H12BrN7S (±0.3 kcal/mol)

| isomer | ΔH relative to the lowest isomer listed (kcal/mol) |
| --- | --- |
| Brc1c[nH]c(/C=N/[C@H](Cc2cc[nH]n2)Cc2cnns2)n1 | 0.0 |
| Brc1c[nH]c(/C=N\[C@H](Cc2cc[nH]n2)Cc2cnns2)n1 | 2.8 |

### C17H24N2O3S2 (±0.3 kcal/mol)

| isomer | ΔH relative to the lowest isomer listed (kcal/mol) |
| --- | --- |
| O/N=C/c1cscc1[C@H](O)CO[C@H]1C[C@H]2CCS[C@]23CCNC[C@@H]13 | 0.0 |
| O/N=C/c1cscc1[C@H](O)CO[C@@H]1C[C@@H]2CCS[C@@]23CCNC[C@H]13 | 0.5 |
| O/N=C/c1cscc1[C@H](O)CO[C@@H]1C[C@H]2CCS[C@@]23CCNC[C@@H]13 | 6.8 |

### C12H12BClO2 (±0.3 kcal/mol)

| isomer | ΔH relative to the lowest isomer listed (kcal/mol) |
| --- | --- |
| OB(O)[C@@H]1C=C[C@H](c2ccc(Cl)cc2)C=C1 | 0.0 |
| OB(O)[C@@H]1C=C[C@@H](c2ccc(Cl)cc2)C=C1 | 0.6 |

### C11H8O3 (±0.6 kcal/mol)

| isomer | ΔH relative to the lowest isomer listed (kcal/mol) |
| --- | --- |
| C#CCC(=O)c1cccc(C(=O)O)c1 | 0.0 |
| O=c1cc([C@H]2CO2)oc2ccccc12 | 6.7 |
| C#CCC(=O)C(=O)Oc1ccccc1 | 23.0 |

### C8H16O2Si (±0.2 kcal/mol)

| isomer | ΔH relative to the lowest isomer listed (kcal/mol) |
| --- | --- |
| COC(=O)[C@@H]1CC[C@@H]([SiH3])CC1 | 0.0 |
| COC(=O)[C@@H]1CC[C@H]([SiH3])CC1 | 0.5 |